Conformers of CS(=O)(=O)[C@@]12CNC[C@H]1C[C@@H](C(F)F)N2 (calculated, gas phase, atoms numbered as in the SMILES, hydrogens last, ±0.4 kJ/mol)

| conformer | shape | ΔE (kJ/mol) |
| --- | --- | --- |
| 1 | C1-S2-C5-C6 81°; C10-C11-C12-F13 -59° | 0.00 |
| 2 | C1-S2-C5-C6 85°; C10-C11-C12-F13 -73° | 3.21 |
| 3 | C1-S2-C5-C6 -28°; C10-C11-C12-F13 177° | 7.44 |
| 4 | C1-S2-C5-C6 101°; C10-C11-C12-F13 62° | 16.85 |
| 5 | C1-S2-C5-C6 -16°; C10-C11-C12-F13 62°; hydrogen bond N15-H···O3 2.22 Å | 19.15 |